Reaction enthalpies from bond strengths (calculated, gas phase, 298.15 K, bond dissociation enthalpies in kJ/mol, machine-learned potential, ±2 kJ/mol):

C1=CC(Cc2ccccc2)C=C1 + hydrogen chloride (Cl) → Clc1ccccc1CC1C=CC=C1 + hydrogen ([H][H]); broken C-H in C1=CC(Cc2ccccc2)C=C1 470.2, Cl-H in hydrogen chloride (Cl) 431.1; formed C-Cl in Clc1ccccc1CC1C=CC=C1 407.6, H-H in hydrogen ([H][H]) 435.4; ΔH 901.3 - 843.0 = 58.3 kJ/mol